# Computed conformers (gas phase, atoms numbered as in the SMILES, hydrogens last, ±0.1 kcal/mol)

## FC(F)(F)[C@@]12CCS[C@@H]1CCCN2

{"conformer": "1", "shape": "F1-C2-C5-C6 -62°; C2 on C5 axial; C6 on C5 equatorial; S8 on C9 axial", "energy_above_the_lowest_kcal_per_mol": 0.00}
{"conformer": "2", "shape": "F1-C2-C5-C6 59°", "energy_above_the_lowest_kcal_per_mol": 2.54}
{"conformer": "3", "shape": "F1-C2-C5-C6 -177°", "energy_above_the_lowest_kcal_per_mol": 4.00}
{"conformer": "4", "shape": "F1-C2-C5-C6 55°", "energy_above_the_lowest_kcal_per_mol": 4.21}

## C=C(C)[C@@H]1CC[C@H](c2ccc(OC)cc2)C1=O

{"conformer": "1", "shape": "C1-C2-C4-C5 9°; C6-C7-C8-C9 117°; C10-C11-O12-C13 1°", "energy_above_the_lowest_kcal_per_mol": 0.00}
{"conformer": "2", "shape": "C1-C2-C4-C5 9°; C6-C7-C8-C9 115°; C10-C11-O12-C13 180°", "energy_above_the_lowest_kcal_per_mol": 0.14}
{"conformer": "3", "shape": "C1-C2-C4-C5 -111°; C6-C7-C8-C9 -177°; C10-C11-O12-C13 -179°", "energy_above_the_lowest_kcal_per_mol": 0.26}
{"conformer": "4", "shape": "C1-C2-C4-C5 -112°; C6-C7-C8-C9 -176°; C10-C11-O12-C13 1°", "energy_above_the_lowest_kcal_per_mol": 0.27}
{"conformer": "5", "shape": "C1-C2-C4-C5 9°; C6-C7-C8-C9 -3°; C10-C11-O12-C13 -180°", "energy_above_the_lowest_kcal_per_mol": 0.90}

## C#C[C@@H]1C[C@@]2(C(N)=O)CC[C@H](C[N+](=O)[O-])[C@H]2CN1

{"conformer": "1", "shape": "C4-C5-C6-N7 50°; C5-C6-N7-H23 -15°; C10-C11-C12-N13 173°; C11-C12-N13-O14 173°; C2 on C3 equatorial; C6 on C5 equatorial; C9 on C5 axial; C11 on C16 equatorial", "energy_above_the_lowest_kcal_per_mol": 0.00}
{"conformer": "2", "shape": "C4-C5-C6-N7 62°; C5-C6-N7-H23 -9°; C10-C11-C12-N13 62°; C11-C12-N13-O14 73°; C2 on C3 equatorial; C6 on C5 equatorial; C9 on C5 axial; C11 on C16 equatorial", "energy_above_the_lowest_kcal_per_mol": 0.25}
{"conformer": "3", "shape": "C4-C5-C6-N7 62°; C5-C6-N7-H23 -174°; C10-C11-C12-N13 62°; C11-C12-N13-O14 -157°; C2 on C3 equatorial; C6 on C5 equatorial; C9 on C5 axial; C11 on C16 equatorial", "energy_above_the_lowest_kcal_per_mol": 0.56}
{"conformer": "4", "shape": "C4-C5-C6-N7 -82°; C5-C6-N7-H23 16°; C10-C11-C12-N13 -178°; C11-C12-N13-O14 -66°; hydrogen bond N7-H···N18 2.06 Å", "energy_above_the_lowest_kcal_per_mol": 0.86}
{"conformer": "5", "shape": "C4-C5-C6-N7 -67°; C5-C6-N7-H23 171°; C10-C11-C12-N13 64°; C11-C12-N13-O14 29°; C2 on C3 equatorial; C6 on C5 equatorial; C9 on C5 axial; C11 on C16 equatorial", "energy_above_the_lowest_kcal_per_mol": 1.42}